Bond dissociation enthalpies of O=CC1CCCS1 (calculated, isolated molecules, 298.15 K, ±1.8 kJ/mol)

bond: radicals formed | bond dissociation enthalpy (kJ/mol)
- C-H: O=CC1[CH]CCS1 + hydrogen atom, [H] | 413
- C-H: O=CC1C[CH]CS1 + hydrogen atom, [H] | 411
- C-H: O=CC1CC[CH]S1 + hydrogen atom, [H] | 386
- C-H: O=[C]C1CCCS1 + hydrogen atom, [H] | 380
- C-H: O=C[C]1CCCS1 + hydrogen atom, [H] | 334
- C-C: formyl radical, [CH]=O + [CH]1CCCS1 | 316